## Computed bond dissociation enthalpies (isolated molecules, 298.15 K, some bonds left out, machine-learned potential, ±2 kJ/mol)

### O=Cc1ccc(Br)nn1

bond: radicals formed; bond dissociation enthalpy (kJ/mol)
C-Br: O=Cc1cc[c]nn1 + [Br]; 325.2
C-H: O=[C]c1ccc(Br)nn1 + [H]; 394.5
C-C: [CH]=O + Brc1cc[c]nn1; 397.7
C-H: O=Cc1c[c]c(Br)nn1 + [H]; 473.1
C-H: O=Cc1[c]cc(Br)nn1 + [H]; 476.9

### CP(C)c1ncnc(C(=O)NC2CCNC2)c1[Si](C)(C)C

C-P: [CH3] + C[P]c1ncnc(C(=O)NC2CCNC2)c1[Si](C)(C)C; 299.0
C-P: C[P]C + C[Si](C)(C)c1[c]ncnc1C(=O)NC1CCNC1; 306.0
C-Si: C[Si](C)c1c(C(=O)NC2CCNC2)ncnc1P(C)C + [CH3]; 361.4
C-H: CP(C)c1ncnc(C(=O)NC2[CH]NCC2)c1[Si](C)(C)C + [H]; 375.4
C-H: CP(C)c1ncnc(C(=O)NC2C[CH]NC2)c1[Si](C)(C)C + [H]; 379.2
C-H: CP(C)c1ncnc(C(=O)N[C]2CCNC2)c1[Si](C)(C)C + [H]; 381.3
C-C: CP(C)c1ncn[c]c1[Si](C)(C)C + O=[C]NC1CCNC1; 385.9
N-H: CP(C)c1ncnc(C(=O)NC2CC[N]C2)c1[Si](C)(C)C + [H]; 386.4
C-H: CP(C)c1ncnc(C(=O)NC2[CH]CNC2)c1[Si](C)(C)C + [H]; 410.2
C-N: CP(C)c1ncnc(C([NH])=O)c1[Si](C)(C)C + [CH]1CCNC1; 414.2
C-H: [CH2]P(C)c1ncnc(C(=O)NC2CCNC2)c1[Si](C)(C)C + [H]; 414.5
C-N: CP(C)c1ncnc([C]=O)c1[Si](C)(C)C + [NH]C1CCNC1; 420.0
C-H: [CH2][Si](C)(C)c1c(C(=O)NC2CCNC2)ncnc1P(C)C + [H]; 421.3
C-Si: CP(C)c1[c]c(C(=O)NC2CCNC2)ncn1 + C[Si](C)C; 426.1
C-H: CP(C)c1n[c]nc(C(=O)NC2CCNC2)c1[Si](C)(C)C + [H]; 452.7
N-H: CP(C)c1ncnc(C(=O)[N]C2CCNC2)c1[Si](C)(C)C + [H]; 459.1

### CC(N)(O)S

C-S: C[C](N)O + [SH]; 293.4
C-C: [CH3] + N[C](O)S; 348.8
C-N: C[C](O)S + [NH2]; 352.3
S-H: CC(N)(O)[S] + [H]; 366.9
C-O: C[C](N)S + [OH]; 379.4
N-H: CC([NH])(O)S + [H]; 415.9
C-H: [CH2]C(N)(O)S + [H]; 423.7

### C=COC(C=CS(C)=O)C(C)(C)C

C-S: C=COC(C=C[S]=O)C(C)(C)C + [CH3]; 214.9
C-O: C=C[O] + CS(=O)C=C[CH]C(C)(C)C; 229.3
C-S: [CH]=CC(OC=C)C(C)(C)C + C[S]=O; 278.7
C-C: C=CO[CH]C=CS(C)=O + C[C](C)C; 295.1
C-H: C=CO[C](C=CS(C)=O)C(C)(C)C + [H]; 349.8
C-C: C=COC(C=CS(C)=O)[C](C)C + [CH3]; 368.5
C-C: C=CO[CH]C(C)(C)C + [CH]=CS(C)=O; 414.7
C-O: [CH]=C + CS(=O)C=CC([O])C(C)(C)C; 424.5
C-H: [CH2]S(=O)C=CC(OC=C)C(C)(C)C + [H]; 428.0
C-H: [CH2]C(C)(C)C(C=CS(C)=O)OC=C + [H]; 430.0
C-H: C=[C]OC(C=CS(C)=O)C(C)(C)C + [H]; 456.7
C-H: C=COC(C=[C]S(C)=O)C(C)(C)C + [H]; 459.4
C-H: C=COC([C]=CS(C)=O)C(C)(C)C + [H]; 463.2
C-H: [CH]=COC(C=CS(C)=O)C(C)(C)C + [H]; 473.4